Computed positions (Å), molecules relaxed and distorted. Atoms in the order of the SMILES, hydrogens last

CC(=O)O/C=C/C(=O)Cc1ccc(C)cc1:

10.800 eV higher:
atom x y z
C1 -3.264 -1.903 4.170
C2 -3.102 -2.226 2.790
O3 -3.190 -3.231 2.311
O4 -2.562 -1.112 1.841
C5 -2.245 -1.566 0.433
C6 -1.915 -0.641 -0.229
C7 -1.374 -0.774 -1.635
O8 -1.892 -1.584 -2.219
C9 -0.612 0.367 -2.321
C10 0.488 0.743 -1.683
C11 0.703 1.983 -0.927
C12 1.998 2.147 -0.569
C13 2.956 1.357 -0.703
C14 4.484 1.725 -0.123
C15 2.796 0.198 -1.268
C16 1.611 -0.286 -1.920
H17 -2.194 -1.354 4.545
H18 -3.981 -2.530 4.565
H19 -3.965 -0.871 4.086
H20 -2.441 -2.542 0.206
H21 -1.529 0.432 0.216
H22 -1.509 1.260 -2.364
H23 -0.896 0.224 -3.306
H24 -0.156 2.781 -1.094
H25 2.047 3.118 -0.219
H26 4.763 0.831 0.578
H27 4.501 2.594 0.346
H28 5.198 1.719 -0.918
H29 3.698 -0.489 -1.757
H30 1.308 -1.071 -2.180

Relaxed:
atom x y z
C1 -3.332 -1.724 4.047
C2 -3.094 -2.181 2.644
O3 -3.335 -3.260 2.191
O4 -2.541 -1.158 1.912
C5 -2.273 -1.409 0.596
C6 -1.726 -0.459 -0.162
C7 -1.450 -0.728 -1.590
O8 -1.683 -1.800 -2.113
C9 -0.832 0.418 -2.369
C10 0.525 0.770 -1.813
C11 0.759 1.978 -1.166
C12 2.013 2.272 -0.639
C13 3.064 1.367 -0.742
C14 4.423 1.678 -0.182
C15 2.825 0.153 -1.391
C16 1.576 -0.144 -1.916
H17 -2.398 -1.374 4.480
H18 -3.735 -2.545 4.628
H19 -4.028 -0.888 4.042
H20 -2.527 -2.394 0.231
H21 -1.480 0.509 0.255
H22 -1.492 1.286 -2.304
H23 -0.764 0.106 -3.409
H24 -0.043 2.701 -1.078
H25 2.174 3.221 -0.142
H26 4.719 0.934 0.558
H27 4.437 2.654 0.297
H28 5.179 1.675 -0.967
H29 3.628 -0.567 -1.486
H30 1.410 -1.092 -2.412

N[C@H]1CC[C@H](Br)C1=O:

Relaxed:
atom x y z
N1 -0.938 1.482 0.949
C2 0.085 0.436 0.935
C3 -0.531 -0.916 0.576
C4 -0.514 -0.951 -0.960
C5 0.802 -0.294 -1.326
Br6 2.295 -1.537 -1.080
C7 0.983 0.776 -0.258
O8 1.643 1.776 -0.362
H9 -0.492 2.388 1.027
H10 -1.537 1.368 1.756
H11 0.690 0.394 1.846
H12 0.084 -1.723 0.972
H13 -1.535 -1.019 0.979
H14 -0.621 -1.950 -1.374
H15 -1.317 -0.321 -1.348
H16 0.900 0.091 -2.333

0.209 eV higher:
atom x y z
N1 -0.943 1.504 0.954
C2 0.117 0.436 0.947
C3 -0.519 -0.862 0.564
C4 -0.493 -0.930 -0.975
C5 0.838 -0.300 -1.349
Br6 2.299 -1.542 -1.060
C7 0.988 0.768 -0.248
O8 1.671 1.741 -0.377
H9 -0.466 2.416 1.004
H10 -1.550 1.397 1.771
H11 0.684 0.365 1.839
H12 0.057 -1.716 0.966
H13 -1.535 -1.007 0.959
H14 -0.624 -1.931 -1.350
H15 -1.305 -0.293 -1.366
H16 0.885 0.081 -2.302